Heats of reaction, calculated (isolated molecules, 298.15 K, ±0.7 kcal/mol)

| reaction | type | heat of reaction (kcal/mol) | Gibbs energy of reaction (kcal/mol) |
| --- | --- | --- | --- |
| CCc1cnccc1OC + ClCl -> COc1ccncc1CCCl + Cl | chlorination of a saturated carbon | -28.9 | -28.5 |
| CCc1cnccc1OC + ClCl -> CCc1cnc(Cl)cc1OC + Cl | chlorination of the aromatic ring | -31.2 | -30.7 |
| CCc1cnccc1OC + O[N+](=O)[O-] -> CCc1cnc([N+](=O)[O-])cc1OC + O | nitration of the aromatic ring with nitric acid | -30.0 | -28.7 |
| CCc1cnccc1OC + C -> CC + COc1ccncc1C | exchange of groups with methane | 2.3 | 1.4 |
| CCc1cnccc1OC(C)=O + ClCl -> CC(=O)Oc1ccncc1C(C)Cl + Cl | chlorination of a saturated carbon | -29.2 | -28.0 |
| CCc1cnccc1OC(C)=O + C -> CC + CCc1cnccc1OC=O | exchange of groups with methane | 10.6 | 10.3 |
| CCc1cnccc1OC(C)=O + ClCl -> CCc1c(OC(C)=O)ccnc1Cl + Cl | chlorination of the aromatic ring | -30.7 | -30.0 |
| CCc1cnccc1OC(C)=O + O[N+](=O)[O-] -> CCc1c(OC(C)=O)ccnc1[N+](=O)[O-] + O | nitration of the aromatic ring with nitric acid | -27.1 | -25.5 |
| CN(C)c1ccncc1C#N + ClCl -> CN(CCl)c1ccncc1C#N + Cl | chlorination of a saturated carbon | -31.8 | -30.7 |
| CN(C)c1ccncc1C#N + O[N+](=O)[O-] -> CN(C)c1ccnc([N+](=O)[O-])c1C#N + O | nitration of the aromatic ring with nitric acid | -23.6 | -22.2 |
| CN(C)c1ccncc1C#N + ClCl -> CN(C)c1cc(Cl)ncc1C#N + Cl | chlorination of the aromatic ring | -30.7 | -30.3 |
| CN(C)c1ccncc1C#N + O[N+](=O)[O-] -> CN(C)c1c(C#N)cncc1[N+](=O)[O-] + O | nitration of the aromatic ring with nitric acid | -22.2 | -20.3 |
| CN(C)c1ccncc1Cl + ClCl -> CN(C)c1ccnc(Cl)c1Cl + Cl | chlorination of the aromatic ring | -28.6 | -28.1 |
| CN(C)c1ccncc1Cl + ClCl -> CN(CCl)c1ccncc1Cl + Cl | chlorination of a saturated carbon | -32.7 | -32.2 |
| CN(C)c1ccncc1Cl + ClCl -> CN(C)c1c(Cl)cncc1Cl + Cl | chlorination of the aromatic ring | -24.0 | -23.9 |
| CN(C)c1ccncc1Cl + O[N+](=O)[O-] -> CN(C)c1cc([N+](=O)[O-])ncc1Cl + O | nitration of the aromatic ring with nitric acid | -28.9 | -27.6 |